Bonds broken and formed, computed (isolated molecules, 298.15 K, bond dissociation enthalpies in kJ/mol, from a machine-learned potential, ±2 kJ/mol)

CC(=O)NCOCCF + OO → CC(=O)NCO + OOCCF: ΔH -16.9 kJ/mol
  broken: C-O in CC(=O)NCOCCF 349.6, O-O in OO 209.5
  formed: C-O in CC(=O)NCO 389.3, O-O in OOCCF 186.7

COC(C)OC(C)=O + Cl → CC(=O)OC(C)OCCl + [H][H]: ΔH 54.6 kJ/mol
  broken: C-H in COC(C)OC(C)=O 407.0, Cl-H in Cl 431.1
  formed: C-Cl in CC(=O)OC(C)OCCl 348.1, H-H in [H][H] 435.4

C=CC(S)OC(C)=O + Cl → C=CC(Cl)OC(C)=O + S: ΔH 14.2 kJ/mol
  broken: C-S in C=CC(S)OC(C)=O 247.9, Cl-H in Cl 431.1
  formed: C-Cl in C=CC(Cl)OC(C)=O 284.3, S-H in S 380.5